Calculated acidities of NC(=O)C1C=CC1 (gas phase, 298.15 K, ±0.019 eV):

| ion formed | atom | deprotonation enthalpy (eV) |
| --- | --- | --- |
| [NH-]C(=O)C1C=CC1 | N | 15.616 |
| NC(=O)[C-]1C=CC1 | C | 16.034 |